**Electron affinities of radicals, computed (isolated molecules, 298.15 K, ±0.5 kcal/mol)**

| radical | anion | electron affinity (kcal/mol) |
| --- | --- | --- |
| C1CC2[N]CC2O1 | C1CC2[N-]CC2O1 | 20.2 |
| CC([NH])CCCN | CC([NH-])CCCN | 22.7 |
| CC(N)CCC[NH] | CC(N)CCC[NH-] | 23.5 |
| O=C1[CH]C(C2CC2)CN1 | O=C1[CH-]C(C2CC2)CN1 | 35.8 |
| N#C[CH]CCC(Br)C1CCC1 | N#C[CH-]CCC(Br)C1CCC1 | 37.6 |
| CS(=O)(=O)CNC(=O)[CH]O | CS(=O)(=O)CNC(=O)[CH-]O | 41.0 |
| COCNC(=O)[CH]Cc1ccccc1 | COCNC(=O)[CH-]Cc1ccccc1 | 42.4 |
| CS(=O)(=O)[CH]NC(=O)CO | CS(=O)(=O)[CH-]NC(=O)CO | 51.8 |
| [CH2]C(=O)c1c(Cl)cccc1-c1ccccc1 | [CH2-]C(=O)c1c(Cl)cccc1-c1ccccc1 | 52.9 |
| O=C1CC(C2CC2)C[N]1 | O=C1CC(C2CC2)C[N-]1 | 60.1 |
| [CH2]S(=O)(=O)CNC(=O)CO | [CH2-]S(=O)(=O)CNC(=O)CO | 63.2 |
| COC[N]C(=O)CCc1ccccc1 | COC[N-]C(=O)CCc1ccccc1 | 68.5 |
| CS(=O)(=O)C[N]C(=O)CO | CS(=O)(=O)C[N-]C(=O)CO | 91.2 |